Distorted molecules: calculated positions (Å), displacements from the relaxed shape (Å), forces (eV/Å, ±0.009) and work on the way back, half of force times distance (eV); atoms in the order of the SMILES, hydrogens last

**O=C(C[N+](=O)[O-])[C@@H](O)C(F)F**

| atom | x (Å) | y (Å) | z (Å) | dx (Å) | dy (Å) | dz (Å) | Fx (eV/Å) | Fy (eV/Å) | Fz (eV/Å) | work (eV) |
| --- | --- | --- | --- | --- | --- | --- | --- | --- | --- | --- |
| O1 | 1.287 | 1.535 | 0.849 | 0.000 | 0.000 | -0.015 | 0.593 | 0.381 | 0.361 | 0.003 |
| C2 | 0.554 | 0.784 | 0.274 | -0.002 | 0.003 | 0.005 | -0.397 | -0.959 | 0.030 | 0.001 |
| C3 | -0.712 | 1.316 | -0.371 | -0.015 | 0.000 | 0.024 | 1.456 | 0.371 | -0.490 | 0.017 |
| N4 | -0.848 | 0.801 | -1.761 | 0.020 | -0.029 | 0.033 | -2.781 | 0.882 | -0.342 | 0.046 |
| O5 | -2.014 | 0.808 | -2.208 | -0.018 | -0.016 | 0.036 | 1.501 | -0.224 | 0.525 | 0.002 |
| O6 | 0.143 | 0.538 | -2.390 | -0.006 | 0.021 | 0.010 | 0.877 | -0.357 | -0.333 | 0.008 |
| C7 | 0.873 | -0.749 | 0.297 | 0.009 | -0.036 | 0.016 | -0.641 | 1.172 | -0.637 | 0.029 |
| O8 | 2.023 | -0.971 | 1.011 | 0.009 | -0.008 | -0.015 | 0.672 | 0.500 | 0.558 | 0.003 |
| C9 | -0.295 | -1.498 | 0.911 | 0.000 | -0.008 | 0.025 | 0.079 | -0.113 | -0.798 | 0.010 |
| F10 | -0.721 | -0.880 | 2.018 | -0.001 | 0.006 | -0.006 | -0.060 | 0.156 | 0.666 | 0.002 |
| F11 | -1.338 | -1.465 | 0.031 | 0.005 | 0.023 | 0.012 | -0.019 | -0.107 | -0.082 | 0.002 |
| H12 | -1.565 | 1.012 | 0.174 | 0.023 | -0.013 | 0.020 | -0.916 | -0.182 | 0.463 | 0.005 |
| H13 | -0.611 | 2.412 | -0.431 | 0.016 | 0.014 | 0.021 | -0.218 | -0.543 | -0.056 | 0.006 |
| H14 | 0.964 | -1.032 | -0.760 | -0.024 | 0.024 | -0.011 | 0.082 | -0.280 | 0.241 | 0.006 |
| H15 | 2.302 | -0.102 | 1.376 | 0.006 | 0.012 | -0.016 | -0.199 | -0.644 | -0.278 | 0.002 |
| H16 | -0.046 | -2.533 | 1.119 | -0.026 | -0.018 | 0.002 | -0.027 | -0.054 | 0.170 | -0.001 |

Sum of the work: 0.140 eV. Energy above the relaxed shape: 0.140 eV

**COc1ccc(CC(=O)CCC(C)=O)cc1**

| atom | x (Å) | y (Å) | z (Å) | dx (Å) | dy (Å) | dz (Å) | Fx (eV/Å) | Fy (eV/Å) | Fz (eV/Å) | work (eV) |
| --- | --- | --- | --- | --- | --- | --- | --- | --- | --- | --- |
| C1 | -3.506 | 1.945 | -3.798 | -0.004 | 0.066 | -0.062 | -1.248 | -1.869 | 4.471 | 0.198 |
| O2 | -3.762 | 0.923 | -2.728 | -0.025 | 0.025 | 0.017 | 1.417 | 0.820 | -0.794 | 0.014 |
| C3 | -2.638 | 0.310 | -2.171 | 0.006 | 0.016 | 0.037 | -1.567 | 0.624 | -1.336 | 0.024 |
| C4 | -2.987 | -0.652 | -1.254 | -0.085 | 0.005 | -0.036 | 1.973 | 0.532 | -0.079 | 0.081 |
| C5 | -1.936 | -1.270 | -0.670 | -0.080 | 0.055 | -0.060 | 2.752 | -3.271 | 2.273 | 0.268 |
| C6 | -0.561 | -1.122 | -1.010 | -0.034 | -0.056 | -0.044 | 0.526 | 2.168 | -0.212 | 0.065 |
| C7 | 0.614 | -1.746 | -0.228 | 0.018 | 0.027 | 0.025 | -1.746 | -3.397 | -2.048 | 0.087 |
| C8 | 0.804 | -1.299 | 1.114 | 0.049 | -0.009 | -0.059 | -1.309 | -1.571 | 6.214 | 0.208 |
| O9 | 0.807 | -2.046 | 2.192 | 0.026 | 0.013 | 0.082 | 0.166 | 2.445 | -4.715 | 0.175 |
| C10 | 0.838 | 0.167 | 1.296 | -0.024 | -0.042 | -0.087 | 0.407 | 1.699 | 3.501 | 0.193 |
| C11 | 1.644 | 0.488 | 2.668 | -0.003 | -0.043 | 0.032 | 0.595 | 2.110 | -4.783 | 0.123 |
| C12 | 3.088 | 0.122 | 2.520 | 0.000 | 0.039 | 0.000 | -1.195 | -1.695 | -3.267 | 0.033 |
| C13 | 3.844 | 0.168 | 3.724 | -0.083 | -0.023 | -0.040 | 5.310 | 1.451 | 2.093 | 0.279 |
| O14 | 3.494 | -0.316 | 1.430 | -0.040 | 0.030 | -0.048 | -0.002 | 0.876 | 1.680 | 0.027 |
| C15 | -0.229 | -0.114 | -1.972 | 0.059 | 0.007 | -0.020 | -5.668 | -2.548 | 2.389 | 0.200 |
| C16 | -1.315 | 0.530 | -2.541 | 0.017 | -0.034 | 0.038 | -0.054 | 2.881 | -2.227 | 0.092 |
| H17 | -2.973 | 2.705 | -3.357 | -0.065 | 0.000 | -0.017 | 1.515 | 1.776 | 0.782 | 0.056 |
| H18 | -4.458 | 2.296 | -3.958 | 0.022 | 0.051 | 0.074 | -1.996 | 0.557 | -1.110 | 0.049 |
| H19 | -3.005 | 1.480 | -4.527 | -0.009 | 0.028 | 0.076 | 1.498 | -1.387 | -3.125 | 0.145 |
| H20 | -3.948 | -0.840 | -0.935 | -0.019 | 0.016 | 0.012 | -1.960 | -0.213 | 0.319 | -0.019 |
| H21 | -2.048 | -2.070 | 0.129 | 0.020 | -0.009 | -0.028 | -0.442 | 1.122 | -0.958 | -0.004 |
| H22 | 0.466 | -2.876 | -0.220 | 0.027 | -0.027 | 0.001 | 0.411 | 1.290 | -0.002 | 0.012 |
| H23 | 1.520 | -1.523 | -0.755 | -0.023 | 0.052 | 0.006 | 0.603 | 0.059 | -0.488 | 0.007 |
| H24 | 1.344 | 0.664 | 0.503 | 0.027 | 0.000 | -0.001 | 0.397 | 0.297 | -0.738 | -0.006 |
| H25 | -0.142 | 0.713 | 1.441 | 0.014 | 0.113 | -0.010 | 0.648 | -1.209 | -0.435 | 0.062 |
| H26 | 1.665 | 1.587 | 2.740 | 0.022 | -0.017 | -0.100 | -0.273 | -0.176 | 0.377 | 0.020 |
| H27 | 1.249 | 0.067 | 3.497 | 0.043 | 0.025 | -0.009 | -1.461 | -1.262 | 2.501 | 0.058 |
| H28 | 3.497 | -0.484 | 4.494 | -0.056 | 0.033 | -0.010 | -0.419 | -0.738 | 0.237 | 0.002 |
| H29 | 5.013 | 0.005 | 3.589 | 0.048 | 0.040 | 0.054 | -2.494 | -0.213 | -0.095 | 0.067 |
| H30 | 3.894 | 1.158 | 4.239 | 0.051 | -0.029 | 0.041 | -0.702 | -0.364 | -0.624 | 0.025 |
| H31 | 0.698 | 0.053 | -2.241 | -0.033 | -0.041 | 0.008 | 4.419 | 0.949 | -1.304 | 0.098 |
| H32 | -1.149 | 1.375 | -3.328 | -0.045 | 0.085 | 0.016 | -0.098 | -1.744 | 1.502 | 0.060 |

Sum of the work: 2.699 eV. Energy above the relaxed shape: 2.698 eV